**Vibrations of CSc1cc(N[C@@]2(NN)CCCS2)cc(S(N)(=O)=O)c1, C11H18N4O2S3 (calculated, isolated molecules, harmonic)**

Harmonic vibrations (cm^-1): 18, 24, 38, 49, 62, 89, 109, 115, 143, 150, 172, 177, 210, 214, 244, 255, 258, 265, 289, 310, 327, 365, 379, 405, 412, 420, 479, 487, 495, 507, 539, 557, 579, 596, 620, 625, 638, 694, 705, 738, 747, 817, 842, 855, 857, 872, 878, 896, 914, 931, 950, 962, 976, 990, 1000, 1008, 1040, 1055, 1093, 1103, 1132, 1143, 1146, 1178, 1192, 1215, 1241, 1268, 1290, 1299, 1303, 1331, 1343, 1350, 1361, 1368, 1409, 1420, 1470, 1477, 1477, 1485, 1489, 1494, 1501, 1521, 1589, 1618, 1638, 1660, 3048, 3048, 3057, 3062, 3116, 3124, 3133, 3140, 3150, 3159, 3236, 3237, 3447, 3466, 3538, 3589, 3597, 3654
Zero-point energy: 189.8 kcal/mol
Entropy at 298.15 K (vibrations below 60 cm^-1 counted as 60): 631.5 J/(mol K)
Rotational constants (GHz): 0.357, 0.162, 0.123